**Computed isomers of C11H17N7O3S (gas phase, 298.15 K, from a machine-learned potential, ±0.3 kcal/mol)**

isomer: relative enthalpy (kcal/mol)
N[C@H]1CCS[C@]1(N)OC(=O)[C@H]1CC[C@H]1C(=O)Nc1nn[nH]n1: 5.1
N[C@H]1CCS[C@]1(N)OC(=O)[C@@H]1CC[C@@H]1C(=O)Nc1nn[nH]n1: 4.7
N[C@H]1CCS[C@]1(N)OC(=O)[C@H]1CC[C@@H]1C(=O)Nc1nn[nH]n1: 3.0
N[C@H]1CCS[C@]1(N)OC(=O)[C@@H]1CC[C@H]1C(=O)Nc1nn[nH]n1: 0.0